**Conformers, computed (gas phase, atoms numbered as in the SMILES, hydrogens last, machine-learned potential, ±0.4 kJ/mol)**

C=C[C@@H](S/C=C\OC(C)=O)c1ccc(C)cc1

conformer: shape, energy above the lowest (kJ/mol)
1: C1-C2-C3-S4 114°; C2-C3-S4-C5 -61°; C3-S4-C5-C6 -162°; C5-C6-O7-C8 175°; C6-O7-C8-C9 179°, 0.00
2: C1-C2-C3-S4 114°; C2-C3-S4-C5 -60°; C3-S4-C5-C6 -165°; C5-C6-O7-C8 179°; C6-O7-C8-C9 -180°, 0.02
3: C1-C2-C3-S4 116°; C2-C3-S4-C5 -60°; C3-S4-C5-C6 -170°; C5-C6-O7-C8 -179°; C6-O7-C8-C9 -180°, 0.18
4: C1-C2-C3-S4 -126°; C2-C3-S4-C5 -172°; C3-S4-C5-C6 171°; C5-C6-O7-C8 -178°; C6-O7-C8-C9 -179°, 1.57
5: C1-C2-C3-S4 -6°; C2-C3-S4-C5 -67°; C3-S4-C5-C6 175°; C5-C6-O7-C8 -179°; C6-O7-C8-C9 -179°, 3.21

C=C[C@@H](S/C=C/OC(C)=O)c1ccc(F)cc1

1: C1-C2-C3-S4 111°; C2-C3-S4-C5 -60°; C3-S4-C5-C6 -121°; C5-C6-O7-C8 -176°; C6-O7-C8-C9 -178°, 0.00
2: C1-C2-C3-S4 109°; C2-C3-S4-C5 173°; C3-S4-C5-C6 120°; C5-C6-O7-C8 175°; C6-O7-C8-C9 177°, 1.34
3: C1-C2-C3-S4 110°; C2-C3-S4-C5 -64°; C3-S4-C5-C6 117°; C5-C6-O7-C8 178°; C6-O7-C8-C9 -180°, 1.55
4: C1-C2-C3-S4 -3°; C2-C3-S4-C5 178°; C3-S4-C5-C6 122°; C5-C6-O7-C8 180°; C6-O7-C8-C9 -180°, 3.16
5: C1-C2-C3-S4 121°; C2-C3-S4-C5 76°; C3-S4-C5-C6 -118°; C5-C6-O7-C8 -172°; C6-O7-C8-C9 -177°, 3.36

C=C[C@@H](S/C=C\OC(C)=O)c1ccc(F)cc1

1: C1-C2-C3-S4 115°; C2-C3-S4-C5 -60°; C3-S4-C5-C6 -160°; C5-C6-O7-C8 176°; C6-O7-C8-C9 180°, 0.00
2: C1-C2-C3-S4 115°; C2-C3-S4-C5 -60°; C3-S4-C5-C6 -166°; C5-C6-O7-C8 179°; C6-O7-C8-C9 180°, 0.09
3: C1-C2-C3-S4 109°; C2-C3-S4-C5 175°; C3-S4-C5-C6 176°; C5-C6-O7-C8 179°; C6-O7-C8-C9 -178°, 2.79
4: C1-C2-C3-S4 119°; C2-C3-S4-C5 73°; C3-S4-C5-C6 -156°; C5-C6-O7-C8 176°; C6-O7-C8-C9 -179°, 4.91
5: C1-C2-C3-S4 -3°; C2-C3-S4-C5 -178°; C3-S4-C5-C6 -178°; C5-C6-O7-C8 178°; C6-O7-C8-C9 -180°, 5.31